# Calculated heats of reaction (isolated molecules, 298.15 K, ±0.8 kcal/mol)

reaction: ΔH (kcal/mol), Gibbs energy of reaction (kcal/mol)
CSC[Si](C)(C)C1(Cl)CCCNC1 + Cl → CSC[Si](C)(C)C1CCCNC1 + ClCl: 33.3, 32.1
CSCc1cc([N+](=O)[O-])ccn1 + O → CSCc1ccccn1 + O[N+](=O)[O-]: 28.2, 26.7
CSCc1coc([N+](=O)[O-])c1 + O → CSCc1ccoc1 + O[N+](=O)[O-]: 25.2, 23.8
CSCc1nc(CNc2nc(C(C)C(=O)O)cc([N+](=O)[O-])n2)n[nH]1 + O → CSCc1nc(CNc2nccc(C(C)C(=O)O)n2)n[nH]1 + O[N+](=O)[O-]: 27.2, 25.2
CSCc1nnc(P(C)C)c([N+](=O)[O-])n1 + O → CSCc1ncc(P(C)C)nn1 + O[N+](=O)[O-]: 24.3, 22.7
CSc1[nH]cnc1C(N)Cl + Cl → CSc1[nH]cnc1CN + ClCl: 35.8, 34.6
Cc1nc(Br)c(SCCl)c(CCO)n1 + Cl → CSc1c(Br)nc(C)nc1CCO + ClCl: 27.0, 25.8
CSc1c(C(NO)C(C)=O)c(NN)cc2c(P(C)CF)noc12 → CSc1c(C(=NO)C(C)=O)c(NN)cc2c(P(C)CF)noc12 + [H][H]: 14.8, 5.8